Geometry, calculated (isolated molecules, Å, at the energy minimum):

26
C9H11O5P
O 2.5468 -1.5641 -1.8045
H -0.2517 2.8480 0.4799
C -1.3195 -2.1988 -0.1393
H -1.9487 -0.8637 2.9089
H -0.8354 1.2330 -2.0581
C -1.0746 1.4922 -1.0286
H 3.6080 0.6555 0.4732
O 2.0566 1.8492 0.7584
H 0.9192 -1.6434 0.4788
O 1.5280 0.6103 -1.0457
H -1.6893 1.2157 1.6224
C -1.5866 0.2618 1.1207
P 2.4576 -0.6796 -0.6667
C -1.7327 -0.9124 1.8513
C -1.2982 0.2235 -0.2443
H 0.2977 3.1601 -1.1553
O 3.7936 -0.0785 -0.1367
C 0.0430 2.3664 -0.4499
H -0.9253 -1.0651 -1.9181
H -1.2122 -3.1518 -0.6382
H -1.7050 -3.0603 1.7919
C -1.5960 -2.1472 1.2245
C 1.3065 1.6090 -0.1530
H -1.9891 2.0871 -1.0487
O 1.7775 -1.2277 0.6421
C -1.1701 -1.0193 -0.8651
SMILES: O=C(CCc1ccccc1)OP(=O)(O)O

26
C9H13NO2S
C -0.7206 -0.2298 2.2429
C 0.3236 -0.8162 -0.4808
C 0.6057 0.5152 0.2307
H 1.2606 -1.3559 -0.6654
H -2.5049 -0.5500 -1.4112
H -1.4889 0.5469 2.1825
O -0.4186 -1.9179 -2.7254
H 0.8563 1.2468 2.2359
H 1.9555 1.2110 -1.3235
H -1.8078 1.0983 -1.5808
C 2.1661 2.4301 0.3555
H -0.6445 -0.4981 3.2970
H -0.1925 1.2246 -0.0076
C 0.6118 0.3055 1.7434
C -1.8795 0.1040 -2.0111
H 1.4021 -0.4085 1.9934
C 1.9381 1.1144 -0.2401
C -1.1402 -1.4290 1.4487
H -1.8588 -2.1091 1.8883
C -0.6423 -1.7115 0.2440
H -0.9384 -2.6104 -0.2803
O 0.5695 0.3556 -2.8344
H 2.7587 0.4572 0.0545
N 2.3135 3.4672 0.8447
H -2.2561 0.1640 -3.0297
S -0.2682 -0.6044 -2.1710
SMILES: CS(=O)(=O)[C@@H]1C=CCC[C@H]1CC#N

13
C5H5ClOS
S 0.5787 -0.6690 -1.6315
C 1.4414 0.8657 0.5146
C -0.7459 1.0730 0.2264
H -0.8848 2.5234 1.9131
H 0.2389 -2.5069 -0.1056
H 2.4957 0.6604 0.5199
Cl -2.3312 0.8933 -0.3779
H -0.2656 -2.8637 -1.7708
O 0.9873 1.7485 1.4376
C -0.3560 1.8606 1.2554
C 0.4303 0.4096 -0.2700
H -1.3095 -1.8757 -0.7330
C -0.2794 -2.1192 -0.9781
SMILES: CSc1cocc1Cl